Computed bond strengths (isolated molecules, 298.15 K, some bonds left out, from a machine-learned potential, ±2 kJ/mol):

CC(C)(C)c1ncno1:

| bond | radicals formed | bond dissociation enthalpy (kJ/mol) |
| --- | --- | --- |
| C-C | [CH3] + C[C](C)c1ncno1 | 319.9 |
| C-H | [CH2]C(C)(C)c1ncno1 + [H] | 431.9 |
| C-C | C[C](C)C + [c]1ncno1 | 466.2 |
| C-H | CC(C)(C)c1n[c]no1 + [H] | 495.8 |

COCC=CC=O:

| bond | radicals formed | bond dissociation enthalpy (kJ/mol) |
| --- | --- | --- |
| C-O | C[O] + [CH2]C=CC=O | 285.3 |
| C-H | CO[CH]C=CC=O + [H] | 322.5 |
| C-O | [CH3] + [O]CC=CC=O | 354.0 |
| C-H | COCC=C[C]=O + [H] | 377.6 |
| C-H | [CH2]OCC=CC=O + [H] | 405.5 |
| C-C | [CH]=CCOC + [CH]=O | 410.9 |
| C-C | [CH2]OC + [CH]=CC=O | 414.3 |
| C-H | COC[C]=CC=O + [H] | 461.7 |
| C-H | COCC=[C]C=O + [H] | 477.6 |

COC1CC(=O)N(S)C1:

| bond | radicals formed | bond dissociation enthalpy (kJ/mol) |
| --- | --- | --- |
| N-S | COC1C[N]C(=O)C1 + [SH] | 290.3 |
| S-H | COC1CC(=O)N([S])C1 + [H] | 306.9 |
| C-O | [CH3] + [O]C1CC(=O)N(S)C1 | 348.4 |
| C-O | C[O] + O=C1C[CH]CN1S | 349.0 |
| C-H | COC1[CH]N(S)C(=O)C1 + [H] | 388.1 |
| C-H | [CH2]OC1CC(=O)N(S)C1 + [H] | 396.0 |
| C-H | CO[C]1CC(=O)N(S)C1 + [H] | 398.2 |
| C-H | COC1[CH]C(=O)N(S)C1 + [H] | 401.0 |

CC1C=CC2=CC=CC21:

| bond | radicals formed | bond dissociation enthalpy (kJ/mol) |
| --- | --- | --- |
| C-C | [CH3] + [CH]1C=CC2=CC=CC12 | 295.0 |
| C-H | CC1C=CC2=CC=C[C]21 + [H] | 307.5 |
| C-H | C[C]1C=CC2=CC=CC12 + [H] | 328.7 |
| C-H | [CH2]C1C=CC2=CC=CC21 + [H] | 425.5 |
| C-H | CC1[C]=CC2=CC=CC21 + [H] | 475.7 |
| C-H | CC1C=[C]C2=CC=CC21 + [H] | 478.8 |
| C-H | CC1C=CC2=C[C]=CC21 + [H] | 479.1 |
| C-H | CC1C=CC2=CC=[C]C21 + [H] | 482.2 |
| C-H | CC1C=CC2=[C]C=CC21 + [H] | 482.2 |

CSCC(N)CC(N)=O:

| bond | radicals formed | bond dissociation enthalpy (kJ/mol) |
| --- | --- | --- |
| C-S | [CH3] + NC(=O)CC(N)C[S] | 308.8 |
| C-S | C[S] + [CH2]C(N)CC(N)=O | 313.2 |
| C-C | [CH2]SC + N[CH]CC(N)=O | 320.3 |
| C-C | CSC[CH]N + [CH2]C(N)=O | 336.2 |
| C-N | CSC[CH]CC(N)=O + [NH2] | 366.3 |
| C-C | [CH2]C(N)CSC + N[C]=O | 375.7 |
| C-H | CSC[C](N)CC(N)=O + [H] | 378.3 |
| C-H | CS[CH]C(N)CC(N)=O + [H] | 393.5 |
| C-H | [CH2]SCC(N)CC(N)=O + [H] | 396.6 |
| C-H | CSCC(N)[CH]C(N)=O + [H] | 406.3 |
| C-N | CSCC(N)C[C]=O + [NH2] | 418.6 |
| N-H | CSCC([NH])CC(N)=O + [H] | 423.3 |
| N-H | CSCC(N)CC([NH])=O + [H] | 477.9 |

O=CC1CCN(F)C1:

| bond | radicals formed | bond dissociation enthalpy (kJ/mol) |
| --- | --- | --- |
| F-N | O=CC1CC[N]C1 + [F] | 289.6 |
| C-C | [CH]=O + FN1C[CH]CC1 | 339.5 |
| C-H | O=C[C]1CCN(F)C1 + [H] | 367.8 |
| C-H | O=[C]C1CCN(F)C1 + [H] | 375.0 |
| C-H | O=CC1[CH]CN(F)C1 + [H] | 413.0 |

OCCC1CCC=C1S:

| bond | radicals formed | bond dissociation enthalpy (kJ/mol) |
| --- | --- | --- |
| C-C | [CH2]CO + SC1=CCC[CH]1 | 315.8 |
| S-H | OCCC1CCC=C1[S] + [H] | 327.8 |
| C-H | OCCC1C[CH]C=C1S + [H] | 345.1 |
| C-H | OCC[C]1CCC=C1S + [H] | 350.0 |
| C-C | [CH2]O + [CH2]C1CCC=C1S | 362.6 |
| C-S | OCCC1[C]=CCC1 + [SH] | 380.4 |
| C-O | [OH] + [CH2]CC1CCC=C1S | 394.0 |
| C-H | O[CH]CC1CCC=C1S + [H] | 396.7 |
| C-H | OCCC1[CH]CC=C1S + [H] | 408.4 |
| C-H | OC[CH]C1CCC=C1S + [H] | 414.1 |
| O-H | [O]CCC1CCC=C1S + [H] | 440.4 |
| C-H | OCCC1CC[C]=C1S + [H] | 479.4 |

COc1nnon1:

| bond | radicals formed | bond dissociation enthalpy (kJ/mol) |
| --- | --- | --- |
| C-H | [CH2]Oc1nnon1 + [H] | 421.4 |
| C-O | C[O] + [c]1nnon1 | 475.6 |